**Conformers, calculated (isolated molecules, atoms numbered as in the SMILES, hydrogens last, ±0.4 kJ/mol)**

O=P(O)(O)/C=C\CCc1ccccc1:

conformer: shape | energy above the lowest (kJ/mol)
1: O1-P2-O3-H15 -32°; O1-P2-O4-H16 -44°; O1-P2-C5-C6 18°; C5-C6-C7-C8 103°; C6-C7-C8-C9 -65° | 0.00
2: O1-P2-O3-H15 20°; O1-P2-O4-H16 50°; O1-P2-C5-C6 15°; C5-C6-C7-C8 -94°; C6-C7-C8-C9 177° | 15.48
3: O1-P2-O3-H15 21°; O1-P2-O4-H16 50°; O1-P2-C5-C6 8°; C5-C6-C7-C8 -92°; C6-C7-C8-C9 176° | 15.56
4: O1-P2-O3-H15 158°; O1-P2-O4-H16 19°; O1-P2-C5-C6 -60°; C5-C6-C7-C8 -116°; C6-C7-C8-C9 69° | 16.51
5: O1-P2-O3-H15 -48°; O1-P2-O4-H16 -20°; O1-P2-C5-C6 -11°; C5-C6-C7-C8 101°; C6-C7-C8-C9 57° | 18.39

CN[C@]1([P@](C)CSc2nncc3c2OCC3)N[C@H]([N+](=O)[O-])CCS1:

1: C1-N2-C3-P4 46°; N2-C3-P4-C5 172°; C3-P4-C6-S7 -77°; P4-C6-S7-C8 -177°; C6-S7-C8-N9 3°; N2 on C3 axial; P4 on C3 equatorial; N19 on C18 axial | 0.00
2: C1-N2-C3-P4 -177°; N2-C3-P4-C5 46°; C3-P4-C6-S7 -91°; P4-C6-S7-C8 -68°; C6-S7-C8-N9 -10° | 13.05
3: C1-N2-C3-P4 45°; N2-C3-P4-C5 175°; C3-P4-C6-S7 -169°; P4-C6-S7-C8 -175°; C6-S7-C8-N9 -2°; N2 on C3 axial; P4 on C3 equatorial; N19 on C18 axial | 19.05
4: C1-N2-C3-P4 -174°; N2-C3-P4-C5 -75°; C3-P4-C6-S7 53°; P4-C6-S7-C8 154°; C6-S7-C8-N9 1° | 19.75
5: C1-N2-C3-P4 48°; N2-C3-P4-C5 42°; C3-P4-C6-S7 172°; P4-C6-S7-C8 -99°; C6-S7-C8-N9 -3° | 22.83

CN[C@]1([P@@](C)CSc2nncc3c2OCC3)N[C@H]([N+](=O)[O-])CCS1:

1: C1-N2-C3-P4 49°; N2-C3-P4-C5 61°; C3-P4-C6-S7 147°; P4-C6-S7-C8 -72°; C6-S7-C8-N9 -5°; hydrogen bond N17-H···N9 2.03 Å | 0.00
2: C1-N2-C3-P4 -110°; N2-C3-P4-C5 66°; C3-P4-C6-S7 145°; P4-C6-S7-C8 -70°; C6-S7-C8-N9 -6°; hydrogen bond N2-H···O21 2.09 Å; hydrogen bond N17-H···N9 1.98 Å | 14.65
3: C1-N2-C3-P4 -62°; N2-C3-P4-C5 -32°; C3-P4-C6-S7 123°; P4-C6-S7-C8 61°; C6-S7-C8-N9 4° | 16.39
4: C1-N2-C3-P4 43°; N2-C3-P4-C5 64°; C3-P4-C6-S7 -172°; P4-C6-S7-C8 85°; C6-S7-C8-N9 -134°; N2 on C3 axial; P4 on C3 equatorial; N19 on C18 axial | 19.18
5: C1-N2-C3-P4 -56°; N2-C3-P4-C5 -166°; C3-P4-C6-S7 -175°; P4-C6-S7-C8 -55°; C6-S7-C8-N9 137°; N2 on C3 axial; P4 on C3 equatorial; N19 on C18 axial | 27.55